**Computed conformers (gas phase, atoms numbered as in the SMILES, hydrogens last, machine-learned potential, ±0.004 eV)**

**CS[C@H]1CSCCCS[C@@H]1C(C)=O**

conformer: shape | energy above the lowest (eV)
1: C1-S2-C3-C4 81°; S9-C10-C11-C12 86° | 0.000
2: C1-S2-C3-C4 -56°; S9-C10-C11-C12 87° | 0.042
3: C1-S2-C3-C4 -84°; S9-C10-C11-C12 -71° | 0.094
4: C1-S2-C3-C4 88°; S9-C10-C11-C12 95° | 0.106
5: C1-S2-C3-C4 -72°; S9-C10-C11-C12 -72° | 0.122

**CS[C@H]1CSN[C@H]1[C@@H](C)c1n[nH]cc1Cl**

1: C1-S2-C3-C4 70°; N6-C7-C8-C9 178°; C7-C8-C10-N11 117° | 0.000
2: C1-S2-C3-C4 151°; N6-C7-C8-C9 -172°; C7-C8-C10-N11 120° | 0.013
3: C1-S2-C3-C4 69°; N6-C7-C8-C9 -66°; C7-C8-C10-N11 -46°; hydrogen bond N6-H···N11 2.18 Å | 0.028
4: C1-S2-C3-C4 -52°; N6-C7-C8-C9 -70°; C7-C8-C10-N11 -54°; hydrogen bond N6-H···N11 2.22 Å | 0.041
5: C1-S2-C3-C4 -52°; N6-C7-C8-C9 179°; C7-C8-C10-N11 -20° | 0.100

**CS[C@H]1Cc2c(Sc3cncc(B(O)O)n3)cc(O)cc21**

1: C1-S2-C3-C4 71°; C5-C6-S7-C8 61°; C6-S7-C8-C9 178°; C11-C12-B13-O14 -7°; C12-B13-O14-H30 180° | 0.000
2: C1-S2-C3-C4 -170°; C5-C6-S7-C8 -58°; C6-S7-C8-C9 -21°; C11-C12-B13-O14 179°; C12-B13-O14-H30 0°; hydrogen bond O14-H···N16 2.28 Å | 0.071
3: C1-S2-C3-C4 -56°; C5-C6-S7-C8 -83°; C6-S7-C8-C9 -113°; C11-C12-B13-O14 -175°; C12-B13-O14-H30 1°; hydrogen bond O14-H···N16 2.27 Å | 0.136
4: C1-S2-C3-C4 72°; C5-C6-S7-C8 60°; C6-S7-C8-C9 100°; C11-C12-B13-O14 0°; C12-B13-O14-H30 -180°; hydrogen bond O15-H···N16 2.26 Å | 0.154
5: C1-S2-C3-C4 -169°; C5-C6-S7-C8 92°; C6-S7-C8-C9 -87°; C11-C12-B13-O14 0°; C12-B13-O14-H30 -180°; hydrogen bond O15-H···N16 2.28 Å | 0.224